Electron affinities of radicals (calculated, gas phase, 298.15 K, ±0.5 kcal/mol)

radical               anion                  electron affinity (kcal/mol)
C=CCO[C](C=C)C(=O)OC  C=CCO[C-](C=C)C(=O)OC  36.6
C=CCO[C](C=C)C(N)=O   C=CCO[C-](C=C)C(N)=O   37.2
C=CCOC(C=C)C([NH])=O  C=CCOC(C=C)C([NH-])=O  72.2
C=CCO[C](C=C)C=O      C=CCO[C-](C=C)C=O      40.9
C=CCOC(C=C)CC[O]      C=CCOC(C=C)CC[O-]      48.1
C=CCOC(C=C)C[O]       C=CCOC(C=C)C[O-]       49.7